Conformers, calculated (gas phase, atoms numbered as in the SMILES, hydrogens last, ±0.1 kcal/mol):

**CO/C(=N\[C@]1(CC(N)=O)O[C@H](Br)[C@H]1C(F)F)c1ncn[nH]1**

{"conformer": "1", "shape": "C1-O2-C3-N4 157°; C3-N4-C5-C6 -70°; N4-C5-C6-C7 -44°; C5-C6-C7-N8 -68°; C6-C7-N8-H27 16°; hydrogen bond N8-H···O10 2.25 Å", "delta_e_kcal_per_mol": 0.00}
{"conformer": "2", "shape": "C1-O2-C3-N4 160°; C3-N4-C5-C6 -85°; N4-C5-C6-C7 63°; C5-C6-C7-N8 -97°; C6-C7-N8-H27 -11°", "delta_e_kcal_per_mol": 0.63}
{"conformer": "3", "shape": "C1-O2-C3-N4 178°; C3-N4-C5-C6 -73°; N4-C5-C6-C7 -46°; C5-C6-C7-N8 -63°; C6-C7-N8-H27 171°; hydrogen bond N8-H···O10 2.17 Å", "delta_e_kcal_per_mol": 0.83}
{"conformer": "4", "shape": "C1-O2-C3-N4 -161°; C3-N4-C5-C6 -76°; N4-C5-C6-C7 -149°; C5-C6-C7-N8 114°; C6-C7-N8-H27 -13°", "delta_e_kcal_per_mol": 0.92}

**CS(=O)(=O)Cc1cccc(B(O)O)c1**

{"conformer": "1", "shape": "C1-S2-C5-C6 57°; S2-C5-C6-C7 -111°; C9-C10-B11-O12 -14°; C10-B11-O12-H23 178°; C10-B11-O13-H24 -4°", "delta_e_kcal_per_mol": 0.00}
{"conformer": "2", "shape": "C1-S2-C5-C6 -55°; S2-C5-C6-C7 112°; C9-C10-B11-O12 -168°; C10-B11-O12-H23 3°; C10-B11-O13-H24 -179°", "delta_e_kcal_per_mol": 0.01}
{"conformer": "3", "shape": "C1-S2-C5-C6 -54°; S2-C5-C6-C7 -71°; C9-C10-B11-O12 179°; C10-B11-O12-H23 180°; C10-B11-O13-H24 -180°", "delta_e_kcal_per_mol": 2.10}
{"conformer": "4", "shape": "C1-S2-C5-C6 57°; S2-C5-C6-C7 -105°; C9-C10-B11-O12 -176°; C10-B11-O12-H23 -179°; C10-B11-O13-H24 -179°", "delta_e_kcal_per_mol": 2.69}
{"conformer": "5", "shape": "C1-S2-C5-C6 -56°; S2-C5-C6-C7 111°; C9-C10-B11-O12 -27°; C10-B11-O12-H23 -6°; C10-B11-O13-H24 -3°", "delta_e_kcal_per_mol": 3.69}

**CN(C)/C=C/C=N/C1CCC1**

{"conformer": "1", "shape": "C1-N2-C4-C5 -9°; C4-C5-C6-N7 180°; C6-N7-C8-C9 129°", "delta_e_kcal_per_mol": 0.00}
{"conformer": "2", "shape": "C1-N2-C4-C5 8°; C4-C5-C6-N7 180°; C6-N7-C8-C9 -133°", "delta_e_kcal_per_mol": 0.87}
{"conformer": "3", "shape": "C1-N2-C4-C5 -7°; C4-C5-C6-N7 8°; C6-N7-C8-C9 -133°", "delta_e_kcal_per_mol": 2.74}
{"conformer": "4", "shape": "C1-N2-C4-C5 -152°; C4-C5-C6-N7 180°; C6-N7-C8-C9 49°", "delta_e_kcal_per_mol": 3.02}

**CN(C)/C=C/C=N\C1CCC1**

{"conformer": "1", "shape": "C1-N2-C4-C5 -156°; C4-C5-C6-N7 178°; C6-N7-C8-C9 -177°", "delta_e_kcal_per_mol": 0.00}
{"conformer": "2", "shape": "C1-N2-C4-C5 -8°; C4-C5-C6-N7 179°; C6-N7-C8-C9 -74°", "delta_e_kcal_per_mol": 0.04}
{"conformer": "3", "shape": "C1-N2-C4-C5 156°; C4-C5-C6-N7 -178°; C6-N7-C8-C9 179°", "delta_e_kcal_per_mol": 1.20}
{"conformer": "4", "shape": "C1-N2-C4-C5 -5°; C4-C5-C6-N7 34°; C6-N7-C8-C9 154°", "delta_e_kcal_per_mol": 3.73}
{"conformer": "5", "shape": "C1-N2-C4-C5 -8°; C4-C5-C6-N7 179°; C6-N7-C8-C9 -55°", "delta_e_kcal_per_mol": 4.42}

**CN(C)/C=C\C=N/C1CCC1**

{"conformer": "1", "shape": "C1-N2-C4-C5 -158°; C4-C5-C6-N7 -172°; C6-N7-C8-C9 -84°", "delta_e_kcal_per_mol": 0.00}
{"conformer": "2", "shape": "C1-N2-C4-C5 2°; C4-C5-C6-N7 176°; C6-N7-C8-C9 -73°", "delta_e_kcal_per_mol": 0.11}
{"conformer": "3", "shape": "C1-N2-C4-C5 0°; C4-C5-C6-N7 173°; C6-N7-C8-C9 -71°", "delta_e_kcal_per_mol": 0.14}

**CC(C)C/N=C\CCO**

{"conformer": "1", "shape": "C1-C2-C4-N5 -169°; C2-C4-N5-C6 -112°; N5-C6-C7-C8 -99°; C6-C7-C8-O9 65°; C7-C8-O9-H24 -61°", "delta_e_kcal_per_mol": 0.00}
{"conformer": "2", "shape": "C1-C2-C4-N5 58°; C2-C4-N5-C6 95°; N5-C6-C7-C8 -121°; C6-C7-C8-O9 66°; C7-C8-O9-H24 -62°", "delta_e_kcal_per_mol": 0.57}
{"conformer": "3", "shape": "C1-C2-C4-N5 63°; C2-C4-N5-C6 -179°; N5-C6-C7-C8 -109°; C6-C7-C8-O9 67°; C7-C8-O9-H24 -172°", "delta_e_kcal_per_mol": 0.91}
{"conformer": "4", "shape": "C1-C2-C4-N5 67°; C2-C4-N5-C6 -115°; N5-C6-C7-C8 -89°; C6-C7-C8-O9 -176°; C7-C8-O9-H24 179°", "delta_e_kcal_per_mol": 0.92}